Tautomers, calculated (gas phase, 298.15 K, ±0.019 eV):

tautomer A: tautomer B, ΔH (A to B) (eV), ΔG (A to B) (eV), B at equilibrium (%)
CN(C)C(N)C(=O)O: CN(C)C(N)=C(O)O, 0.813, 0.814, <1
CN(C)C(N)C(=O)O: CN(C)C(=N)C(O)O, 0.440, 0.417, <1
CN(C)C(N[Si](C)(C)C)C(=O)O: CN(C)C(N[Si](C)(C)C)=C(O)O, 0.935, 0.926, <1
CN(C)NC(B(O)O)C(=O)O: CN(C)NC(B(O)O)=C(O)O, 0.635, 0.641, <1